# Computed enthalpies of isomers of C18H23FN4 (isolated molecules, 298.15 K, machine-learned potential, ±1.4 kJ/mol)

isomer,relative enthalpy (kJ/mol)
CCN(C)c1ccc(C(C)(C)C)cc1/C=N/c1cnncc1F,0.0
CCN(C)c1ccc(C(C)(C)C)cc1/C=N\c1cnncc1F,5.6